## Enthalpies of isomers (computed, gas phase, 298.15 K)

### C9H10O (±0.02 eV)

isomer,relative enthalpy (eV)
C1=C(c2ccco2)CCC1,0.000
C#C[C@@H]1CCC=C1C(C)=O,1.219
CC#C[C@@H]1CCC=C1C=O,1.319
C#CC1=CCC[C@@H]1[C@@H]1CO1,2.399

### C6H7N3O (±0.02 eV)

isomer,relative enthalpy (eV)
Cc1nccc(C(N)=O)n1,0.000
C=Cc1c[nH]c(=O)nc1N,0.606
CC(=O)[C@@](N)(C#N)CC#N,1.517
C[C@@H](N=[N+]=[N-])c1ccco1,3.169
OCCC#Cn1nccn1,4.112

### C4H7BrO2 (±0.007 eV)

isomer,relative enthalpy (eV)
O[C@@H]1CO[C@H](Br)C1,0.000
O[C@@H]1CO[C@@H](Br)C1,0.069

### C8H11F2NO2 (±0.01 eV)

isomer,relative enthalpy (eV)
O=C(CC(F)F)O/N=C/C1CCC1,0.000
O=C(CC(F)F)O/N=C\C1CCC1,0.030

### C9H13OP (±0.02 eV)

isomer,relative enthalpy (eV)
CP(C)(=O)Cc1ccccc1,0.000
Cc1cccc(OP(C)C)c1,1.126
C=CCc1ccc(P(C)C)o1,2.718
CP(C)[C@@H]1C[C@H]1c1ccco1,2.973
C#CC/C=C/C(=O)CP(C)C,3.864
CC#C[C@@H](C=O)/C=C/P(C)C,4.096

### C12H13N5O3 (±0.04 eV)

isomer,relative enthalpy (eV)
NC(=O)c1ccccc1C(=O)Nc1[nH]cnc1CNO,0.000
O=C(O[C@@H]1CCCc2nnccc2C1)c1nn[nH]c1O,1.225
O=C(Nc1ccc(CCO)cc1)c1n[nH]nc1/C=N/O,1.758
C#Cc1cnc(N)c(C(=O)O[C@@]2(NN)C[C@H]2C(N)=O)c1,1.810